## Proton affinities, calculated (isolated molecules, 298.15 K, ±2 kJ/mol)

### CN(CCl)C(=O)C[N+](=O)[O-]

{"ion_formed": "CN(CCl)C(=[OH+])C[N+](=O)[O-]", "atom": "O", "proton_affinity_kj_per_mol": 850}

### CSCNS(=O)(=O)c1cccc(C(C)=O)c1

{"ion_formed": "CSCNS(=O)(=O)c1cccc(C(C)=[OH+])c1", "atom": "O", "proton_affinity_kj_per_mol": 855}
{"ion_formed": "C[SH+]CNS(=O)(=O)c1cccc(C(C)=O)c1", "atom": "S", "proton_affinity_kj_per_mol": 837}
{"ion_formed": "CSCNS(=O)(=[OH+])c1cccc(C(C)=O)c1", "atom": "O", "proton_affinity_kj_per_mol": 835}

### COc1cccc(OCC(F)(F)F)c1

{"ion_formed": "C[OH+]c1cccc(OCC(F)(F)F)c1", "atom": "O", "proton_affinity_kj_per_mol": 775}
{"ion_formed": "COc1cccc([OH+]CC(F)(F)F)c1", "atom": "O", "proton_affinity_kj_per_mol": 756}

### CSc1cc2cccc(C(=O)O)c2[nH]1

{"ion_formed": "CSc1cc2cccc(C(O)=[OH+])c2[nH]1", "atom": "O", "proton_affinity_kj_per_mol": 849}
{"ion_formed": "C[SH+]c1cc2cccc(C(=O)O)c2[nH]1", "atom": "S", "proton_affinity_kj_per_mol": 833}

### COP(=O)(OC)OC1CC(CN)CO1

{"ion_formed": "COP(=O)(OC)OC1CC(C[NH3+])CO1", "atom": "N", "proton_affinity_kj_per_mol": 1003}

### CSCNS(=O)(=O)c1cccc(C#N)c1

{"ion_formed": "CSCNS(=O)(=[OH+])c1cccc(C#N)c1", "atom": "O", "proton_affinity_kj_per_mol": 809}
{"ion_formed": "CSCNS(=O)(=O)c1cccc(C#[NH+])c1", "atom": "N", "proton_affinity_kj_per_mol": 794}

### CC(=O)Nc1ccc(O)nc1

{"ion_formed": "CC(=O)Nc1ccc(O)[nH+]c1", "atom": "N", "proton_affinity_kj_per_mol": 931}
{"ion_formed": "CC(=[OH+])Nc1ccc(O)nc1", "atom": "O", "proton_affinity_kj_per_mol": 877}
{"ion_formed": "CC(=O)Nc1ccc([OH2+])nc1", "atom": "O", "proton_affinity_kj_per_mol": 752}

### COCC(=O)C=CCC#N

{"ion_formed": "COCC(=[OH+])C=CCC#N", "atom": "O", "proton_affinity_kj_per_mol": 853}
{"ion_formed": "C[OH+]CC(=O)C=CCC#N", "atom": "O", "proton_affinity_kj_per_mol": 837}
{"ion_formed": "COCC(=O)C=CCC#[NH+]", "atom": "N", "proton_affinity_kj_per_mol": 820}

### CC(=O)NC1CN(C(C)(C)C)CCO1

{"ion_formed": "CC(=O)NC1C[NH+](C(C)(C)C)CCO1", "atom": "N", "proton_affinity_kj_per_mol": 1005}

### O=Cc1ccc(Cc2ccccc2)nn1

{"ion_formed": "O=Cc1ccc(Cc2ccccc2)[nH+]n1", "atom": "N", "proton_affinity_kj_per_mol": 933}
{"ion_formed": "O=Cc1ccc(Cc2ccccc2)n[nH+]1", "atom": "N", "proton_affinity_kj_per_mol": 914}
{"ion_formed": "[OH+]=Cc1ccc(Cc2ccccc2)nn1", "atom": "O", "proton_affinity_kj_per_mol": 827}

### NC(=O)CC(=O)OCBr

{"ion_formed": "NC(=[OH+])CC(=O)OCBr", "atom": "O", "proton_affinity_kj_per_mol": 882}